Proton affinities (calculated, gas phase, 298.15 K, ±0.5 kcal/mol)

Nc1ccc(ON=O)o1

ion formed: atom | proton affinity (kcal/mol)
- [NH3+]c1ccc(ON=O)o1: N | 204.0

O=C(OO)c1ccco1

- OOC(=[OH+])c1ccco1: O | 195.4

O=Cc1ccco1

- [OH+]=Cc1ccco1: O | 201.9